**Calculated proton affinity by substituent (gas phase, 298.15 K, ±0.5 kcal/mol)**

substituent: molecule | product | proton affinity (kcal/mol)
amino: Nc1nccc(OC(F)(F)F)n1 | Nc1nc(OC(F)(F)F)cc[nH+]1 | 216.6
isopropenyl: C=C(C)c1nccc(OC(F)(F)F)n1 | C=C(C)c1nc(OC(F)(F)F)cc[nH+]1 | 217.7
tert-butyl: CC(C)(C)c1nccc(OC(F)(F)F)n1 | CC(C)(C)c1nc(OC(F)(F)F)cc[nH+]1 | 219.7
H: FC(F)(F)Oc1ccncn1 | FC(F)(F)Oc1cc[nH+]cn1 | 209.9
dimethylamino: CN(C)c1nccc(OC(F)(F)F)n1 | CN(C)c1nc(OC(F)(F)F)cc[nH+]1 | 223.6